**Vibrations, calculated (gas phase, harmonic)**

C=C/C(=N\O)c1ccc(O)cn1, C8H8N2O2

Harmonic vibrations (cm^-1): 45, 78, 96, 144, 219, 243, 323, 347, 360, 369, 396, 426, 441, 479, 506, 555, 624, 648, 727, 761, 789, 848, 862, 907, 953, 960, 985, 1022, 1030, 1039, 1137, 1159, 1199, 1288, 1309, 1314, 1327, 1340, 1411, 1450, 1459, 1532, 1623, 1638, 1646, 1677, 3139, 3163, 3206, 3215, 3225, 3263, 3832, 3848
Zero-point energy: 398 kJ/mol
Entropy at 298.15 K (vibrations below 60 cm^-1 counted as 60): 429.4 J/(mol K)
Rotational constants (GHz): 2.100, 0.548, 0.454

C=C/C(=N\O)c1cnno1, C5H5N3O2

Harmonic vibrations (cm^-1): 44, 100, 140, 154, 240, 328, 351, 418, 421, 488, 523, 644, 682, 700, 730, 773, 835, 936, 971, 980, 1023, 1029, 1051, 1111, 1185, 1318, 1333, 1350, 1396, 1441, 1464, 1615, 1635, 1674, 3169, 3222, 3265, 3311, 3839
Zero-point energy: 274 kJ/mol
Entropy at 298.15 K (vibrations below 60 cm^-1 counted as 60): 390.8 J/(mol K)
Rotational constants (GHz): 2.503, 1.005, 0.745